## Calculated bond lengths and angles of SC/N=C/c1cccs1 (isolated molecules, atoms numbered as in the SMILES, hydrogens last)

bond: length (Å)
S1-C2: 1.814
C2-N3: 1.442
N3=C4: 1.274
C4-C5: 1.449
C5:C6: 1.373
C6:C7: 1.417
C7:C8: 1.368
C8:S9: 1.710
S9:C5: 1.719

angle: value (degrees)
S1-C2-N3: 111.5
C2-N3-C4: 116.8
N3-C4-C5: 122.0
C4-C5-C6: 126.8
C4-C5-S9: 121.7
C6-C5-S9: 111.5
C5-C6-C7: 112.6
C6-C7-C8: 111.9
C7-C8-S9: 112.4
C8-S9-C5: 91.5